Conformers (calculated, gas phase, atoms numbered as in the SMILES, hydrogens last, machine-learned potential, ±0.004 eV)

Cl[C@H]1C=CCOO1:

conformer	shape	ΔE (eV)
1	differs in other angles	0.000
2	differs in other angles	0.103

CC(=O)OC[C@H](CCCc1ccccc1)C(C)C:

conformer	shape	ΔE (eV)
1	C1-C2-O4-C5 175°; C2-O4-C5-C6 -121°; O4-C5-C6-C7 53°; C5-C6-C7-C8 65°; C6-C7-C8-C9 -178°	0.000
2	C1-C2-O4-C5 -179°; C2-O4-C5-C6 178°; O4-C5-C6-C7 -54°; C5-C6-C7-C8 -82°; C6-C7-C8-C9 66°	0.085
3	C1-C2-O4-C5 -178°; C2-O4-C5-C6 -179°; O4-C5-C6-C7 -82°; C5-C6-C7-C8 61°; C6-C7-C8-C9 63°	0.090
4	C1-C2-O4-C5 180°; C2-O4-C5-C6 107°; O4-C5-C6-C7 -62°; C5-C6-C7-C8 179°; C6-C7-C8-C9 -172°	0.101
5	C1-C2-O4-C5 179°; C2-O4-C5-C6 -177°; O4-C5-C6-C7 -163°; C5-C6-C7-C8 -178°; C6-C7-C8-C9 -59°	0.108

C1CC[C@H]2SOC[C@H]2C1:

conformer	shape	ΔE (eV)
1	S5 on C4 axial; C7 on C8 equatorial	0.000
2	S5 on C4 equatorial; C7 on C8 axial	0.056
3	differs in other angles	0.119
4	differs in other angles	0.145

C[C@H]1CO[C@@H](N(C)C)C[C@H]1C(N)=O:

conformer	shape	ΔE (eV)
1	O4-C5-N6-C7 -65°; C9-C10-C11-N12 -165°; C10-C11-N12-H30 177°; C1 on C2 axial; N6 on C5 equatorial; C11 on C10 equatorial	0.000
2	O4-C5-N6-C7 58°; C9-C10-C11-N12 -2°; C10-C11-N12-H30 -3°; C1 on C2 axial; N6 on C5 equatorial; C11 on C10 equatorial	0.002
3	O4-C5-N6-C7 -62°; C9-C10-C11-N12 -169°; C10-C11-N12-H30 10°; C1 on C2 axial; N6 on C5 equatorial; C11 on C10 equatorial	0.104
4	O4-C5-N6-C7 -72°; C9-C10-C11-N12 47°; C10-C11-N12-H30 10°; hydrogen bond N12-H···O4 1.97 Å	0.120

C[C@H]1CO[C@@H](N(C)C)C[C@@H]1C(N)=O:

conformer	shape	ΔE (eV)
1	O4-C5-N6-C7 178°; C9-C10-C11-N12 114°; C10-C11-N12-H30 178°; C1 on C2 equatorial; N6 on C5 axial; C11 on C10 equatorial	0.000
2	O4-C5-N6-C7 56°; C9-C10-C11-N12 166°; C10-C11-N12-H30 -12°; C1 on C2 axial; N6 on C5 equatorial; C11 on C10 axial	0.068
3	O4-C5-N6-C7 -59°; C9-C10-C11-N12 -84°; C10-C11-N12-H30 173°; hydrogen bond N12-H···O4 2.03 Å	0.139
4	O4-C5-N6-C7 -61°; C9-C10-C11-N12 171°; C10-C11-N12-H30 -11°; C1 on C2 axial; N6 on C5 equatorial; C11 on C10 axial	0.155

CC(C)[C@H]1C[C@H](S)OC1=O:

conformer	shape	ΔE (eV)
1	C1-C2-C4-C5 -58°; C5-C6-S7-H22 -174°	0.000
2	C1-C2-C4-C5 -69°; C5-C6-S7-H22 -173°	0.032
3	C1-C2-C4-C5 65°; C5-C6-S7-H22 -45°	0.054
4	C1-C2-C4-C5 -61°; C5-C6-S7-H22 172°	0.067
5	C1-C2-C4-C5 -58°; C5-C6-S7-H22 62°	0.086